Calculated conformers (gas phase, atoms numbered as in the SMILES, hydrogens last, ±0.004 eV):

**CN(CCO)C(=O)Cc1ccccc1**

conformer: shape | relative energy (eV)
- 1: C1-N2-C3-C4 88°; N2-C3-C4-O5 58°; C3-C4-O5-H22 19°; C1-N2-C6-O7 -172°; N2-C6-C8-C9 -73°; hydrogen bond O5-H···O7 1.96 Å | 0.000
- 2: C1-N2-C3-C4 96°; N2-C3-C4-O5 64°; C3-C4-O5-H22 5°; C1-N2-C6-O7 -178°; N2-C6-C8-C9 67°; hydrogen bond O5-H···O7 1.92 Å | 0.027
- 3: C1-N2-C3-C4 56°; N2-C3-C4-O5 51°; C3-C4-O5-H22 55°; C1-N2-C6-O7 3°; N2-C6-C8-C9 80° | 0.063
- 4: C1-N2-C3-C4 82°; N2-C3-C4-O5 61°; C3-C4-O5-H22 -62°; C1-N2-C6-O7 -4°; N2-C6-C8-C9 -81° | 0.079
- 5: C1-N2-C3-C4 110°; N2-C3-C4-O5 -58°; C3-C4-O5-H22 74°; C1-N2-C6-O7 172°; N2-C6-C8-C9 73° | 0.098

**O=C(Oc1cnncc1/N=C\[C@@H]1C[C@@H](O)SCO1)c1ccccc1**

- 1: O1-C2-O3-C4 0°; C2-O3-C4-C5 -66°; C8-C9-N10-C11 115°; N10-C11-C12-C13 -116°; C13-C14-O15-H32 172°; C11 on C12 equatorial; O15 on C14 axial | 0.000
- 2: O1-C2-O3-C4 -2°; C2-O3-C4-C5 51°; C8-C9-N10-C11 116°; N10-C11-C12-C13 -93°; C13-C14-O15-H32 176°; C11 on C12 equatorial; O15 on C14 axial | 0.062
- 3: O1-C2-O3-C4 -10°; C2-O3-C4-C5 56°; C8-C9-N10-C11 -121°; N10-C11-C12-C13 127°; C13-C14-O15-H32 171°; C11 on C12 equatorial; O15 on C14 axial | 0.073
- 4: O1-C2-O3-C4 6°; C2-O3-C4-C5 -108°; C8-C9-N10-C11 -89°; N10-C11-C12-C13 -90°; C13-C14-O15-H32 172°; C11 on C12 equatorial; O15 on C14 axial | 0.090
- 5: O1-C2-O3-C4 1°; C2-O3-C4-C5 -66°; C8-C9-N10-C11 118°; N10-C11-C12-C13 -44°; C13-C14-O15-H32 -44°; C11 on C12 equatorial; O15 on C14 axial; hydrogen bond O15-H···O1 1.95 Å | 0.094

**O=C(Oc1cnncc1/N=C\[C@@H]1C[C@H](O)SCO1)c1ccccc1**

- 1: O1-C2-O3-C4 -5°; C2-O3-C4-C5 117°; C8-C9-N10-C11 -70°; N10-C11-C12-C13 -135°; C13-C14-O15-H32 176°; C11 on C12 equatorial; O15 on C14 equatorial | 0.000
- 2: O1-C2-O3-C4 -2°; C2-O3-C4-C5 111°; C8-C9-N10-C11 113°; N10-C11-C12-C13 118°; C13-C14-O15-H32 176°; C11 on C12 equatorial; O15 on C14 equatorial | 0.136
- 3: O1-C2-O3-C4 4°; C2-O3-C4-C5 -121°; C8-C9-N10-C11 71°; N10-C11-C12-C13 122°; C13-C14-O15-H32 179°; C11 on C12 equatorial; O15 on C14 equatorial | 0.155
- 4: O1-C2-O3-C4 -5°; C2-O3-C4-C5 118°; C8-C9-N10-C11 -69°; N10-C11-C12-C13 -134°; C13-C14-O15-H32 -174° | 0.200

**C[C@@]1(CN)O[C@@H](Cl)O[C@@H]1OC1CNC1**

- 1: C1-C2-C3-N4 60°; C2-C3-N4-H20 -178°; O8-C9-O10-C11 71°; C9-O10-C11-C12 -87° | 0.000
- 2: C1-C2-C3-N4 54°; C2-C3-N4-H20 66°; O8-C9-O10-C11 66°; C9-O10-C11-C12 174° | 0.008
- 3: C1-C2-C3-N4 54°; C2-C3-N4-H20 -177°; O8-C9-O10-C11 65°; C9-O10-C11-C12 174° | 0.069
- 4: C1-C2-C3-N4 178°; C2-C3-N4-H20 -163°; O8-C9-O10-C11 70°; C9-O10-C11-C12 174° | 0.078
- 5: C1-C2-C3-N4 54°; C2-C3-N4-H20 68°; O8-C9-O10-C11 70°; C9-O10-C11-C12 80° | 0.085

**C[C@@]1(CN)O[C@@H](Cl)O[C@H]1OC1CNC1**

- 1: C1-C2-C3-N4 179°; C2-C3-N4-H20 -68°; O8-C9-O10-C11 -66°; C9-O10-C11-C12 -176° | 0.000
- 2: C1-C2-C3-N4 180°; C2-C3-N4-H20 -67°; O8-C9-O10-C11 -66°; C9-O10-C11-C12 -73° | 0.100
- 3: C1-C2-C3-N4 179°; C2-C3-N4-H20 -68°; O8-C9-O10-C11 -80°; C9-O10-C11-C12 -65° | 0.129
- 4: C1-C2-C3-N4 60°; C2-C3-N4-H20 -178°; O8-C9-O10-C11 -67°; C9-O10-C11-C12 -176° | 0.135
- 5: C1-C2-C3-N4 63°; C2-C3-N4-H20 53°; O8-C9-O10-C11 -64°; C9-O10-C11-C12 -72° | 0.145

**COC[C@@H]1CC[C@@H]2C[C@@H](Cl)[C@@]2(Br)N1**

- 1: C1-O2-C3-C4 -170°; O2-C3-C4-C5 177°; C3 on C4 axial; C8 on C7 equatorial; C9 on C11 equatorial; Br12 on C11 axial | 0.000
- 2: C1-O2-C3-C4 179°; O2-C3-C4-C5 66° | 0.049
- 3: C1-O2-C3-C4 66°; O2-C3-C4-C5 169° | 0.055
- 4: C1-O2-C3-C4 178°; O2-C3-C4-C5 -74°; C3 on C4 axial; C8 on C7 equatorial; C9 on C11 equatorial; Br12 on C11 axial | 0.075
- 5: C1-O2-C3-C4 -179°; O2-C3-C4-C5 -64° | 0.085